Vibrations (calculated, isolated molecules, harmonic)

O=C(N[C@@H]1C[C@H]2COC[C@H]2C1)c1cnccn1, C12H15N3O2

Harmonic vibrations (cm^-1): 28, 31, 52, 71, 108, 140, 166, 200, 247, 298, 315, 390, 396, 404, 433, 457, 500, 546, 591, 625, 682, 710, 730, 742, 760, 791, 824, 857, 877, 880, 907, 938, 951, 963, 981, 990, 999, 1004, 1034, 1038, 1044, 1060, 1074, 1108, 1135, 1163, 1180, 1192, 1193, 1201, 1218, 1231, 1262, 1272, 1297, 1298, 1310, 1315, 1328, 1340, 1353, 1358, 1378, 1397, 1401, 1433, 1484, 1500, 1503, 1511, 1523, 1564, 1580, 1627, 1739, 2996, 2998, 3045, 3051, 3070, 3089, 3090, 3105, 3110, 3116, 3127, 3181, 3198, 3215, 3605
Zero-point energy: 701 kJ/mol
Entropy at 298.15 K (vibrations below 60 cm^-1 counted as 60): 498.0 J/(mol K)
Rotational constants (GHz): 1.286, 0.215, 0.201

O=C(N[C@H]1C[C@H]2COC[C@H]2C1)c1cnccn1, C12H15N3O2

Harmonic vibrations (cm^-1): 16, 40, 53, 61, 101, 146, 168, 233, 264, 284, 354, 379, 393, 406, 432, 463, 501, 554, 623, 680, 711, 724, 757, 765, 772, 795, 800, 860, 868, 880, 900, 912, 944, 968, 980, 980, 998, 998, 1030, 1038, 1069, 1072, 1081, 1083, 1126, 1156, 1181, 1186, 1192, 1201, 1205, 1218, 1263, 1277, 1297, 1304, 1306, 1314, 1318, 1336, 1359, 1365, 1373, 1396, 1402, 1436, 1480, 1495, 1503, 1513, 1524, 1569, 1581, 1626, 1732, 3000, 3014, 3046, 3057, 3085, 3098, 3104, 3107, 3112, 3114, 3119, 3179, 3196, 3214, 3511
Zero-point energy: 702 kJ/mol
Entropy at 298.15 K (vibrations below 60 cm^-1 counted as 60): 495.2 J/(mol K)
Rotational constants (GHz): 0.984, 0.298, 0.253

OCC[C@H]1CC[C@H](c2cccs2)CC1, C12H18OS

Harmonic vibrations (cm^-1): 20, 41, 44, 88, 112, 165, 205, 229, 257, 269, 284, 318, 348, 417, 454, 460, 490, 529, 545, 605, 645, 704, 708, 766, 778, 798, 836, 847, 874, 910, 910, 913, 930, 969, 992, 1039, 1054, 1060, 1078, 1092, 1098, 1110, 1128, 1134, 1183, 1193, 1211, 1237, 1240, 1265, 1280, 1287, 1312, 1321, 1328, 1336, 1351, 1374, 1383, 1387, 1402, 1410, 1415, 1456, 1476, 1484, 1486, 1488, 1494, 1503, 1533, 1578, 2999, 3002, 3005, 3009, 3019, 3020, 3024, 3035, 3045, 3064, 3073, 3075, 3076, 3080, 3204, 3222, 3254, 3858
Zero-point energy: 734 kJ/mol
Entropy at 298.15 K (vibrations below 60 cm^-1 counted as 60): 490.5 J/(mol K)
Rotational constants (GHz): 1.784, 0.247, 0.240

C#CCC(=O)N(C)CO, C6H9NO2

Harmonic vibrations (cm^-1): 49, 69, 83, 129, 153, 169, 294, 330, 356, 404, 469, 516, 578, 590, 652, 659, 708, 797, 949, 973, 991, 1024, 1084, 1153, 1157, 1211, 1251, 1313, 1335, 1411, 1439, 1454, 1470, 1488, 1503, 1514, 1537, 1714, 2180, 3038, 3055, 3076, 3109, 3128, 3144, 3175, 3463, 3788
Zero-point energy: 384 kJ/mol
Entropy at 298.15 K (vibrations below 60 cm^-1 counted as 60): 415.0 J/(mol K)
Rotational constants (GHz): 3.116, 1.063, 0.888

CC[C@@]12CS[C@@]13CN(C(C)(C)C)CC[C@@H]3[C@@H](Br)N2, C14H25BrN2S

Harmonic vibrations (cm^-1): 25, 48, 53, 86, 92, 98, 124, 168, 179, 204, 206, 224, 245, 255, 263, 270, 300, 326, 333, 346, 374, 376, 410, 441, 467, 482, 492, 502, 523, 542, 594, 620, 666, 729, 749, 764, 796, 814, 825, 848, 899, 924, 929, 942, 947, 959, 968, 983, 1006, 1021, 1031, 1046, 1048, 1065, 1071, 1093, 1095, 1142, 1154, 1164, 1176, 1183, 1200, 1215, 1227, 1235, 1241, 1254, 1264, 1278, 1294, 1308, 1325, 1328, 1342, 1357, 1366, 1377, 1396, 1402, 1411, 1416, 1422, 1426, 1457, 1480, 1484, 1488, 1489, 1491, 1496, 1504, 1505, 1507, 1512, 1514, 1518, 1534, 2916, 2921, 2976, 3020, 3031, 3039, 3041, 3043, 3044, 3065, 3067, 3093, 3107, 3109, 3113, 3118, 3120, 3121, 3122, 3126, 3126, 3135, 3138, 3142, 3489
Zero-point energy: 993 kJ/mol
Entropy at 298.15 K (vibrations below 60 cm^-1 counted as 60): 589.4 J/(mol K)
Rotational constants (GHz): 0.438, 0.203, 0.164

CC[C@@]12CS[C@@]13CN(C(C)(C)C)CC[C@@H]3[C@H](Br)N2, C14H25BrN2S

Harmonic vibrations (cm^-1): 23, 49, 76, 98, 101, 110, 129, 151, 178, 199, 218, 226, 253, 264, 274, 284, 300, 332, 338, 346, 368, 399, 404, 446, 463, 475, 488, 497, 525, 536, 578, 622, 666, 671, 723, 754, 790, 796, 823, 850, 887, 900, 927, 942, 945, 959, 973, 975, 994, 1013, 1030, 1044, 1049, 1057, 1078, 1094, 1112, 1129, 1146, 1160, 1182, 1185, 1208, 1224, 1235, 1244, 1260, 1262, 1272, 1285, 1296, 1308, 1314, 1322, 1347, 1358, 1365, 1381, 1396, 1403, 1409, 1412, 1413, 1426, 1447, 1478, 1484, 1487, 1489, 1490, 1493, 1503, 1506, 1508, 1511, 1518, 1518, 1534, 2916, 2925, 2973, 3031, 3031, 3038, 3039, 3044, 3050, 3061, 3076, 3104, 3107, 3109, 3111, 3113, 3120, 3121, 3122, 3123, 3127, 3140, 3143, 3144, 3583
Zero-point energy: 993 kJ/mol
Entropy at 298.15 K (vibrations below 60 cm^-1 counted as 60): 583.3 J/(mol K)
Rotational constants (GHz): 0.469, 0.220, 0.179